## Bond dissociation enthalpies, calculated (gas phase, 298.15 K, ±0.5 kcal/mol)

### CS(=O)(=O)CN(C=O)CCC#N

bond	radicals formed	bond dissociation enthalpy (kcal/mol)
C-S	methyl radical ([CH3]) + N#CCCN(C=O)C[S](=O)=O	72.9
C-S	C[S](=O)=O + [CH2]N(C=O)CCC#N	65.4
C-N	[CH2]S(C)(=O)=O + N#CCC[N]C=O	98.2
C-N	CS(=O)(=O)C[N]CCC#N + formyl radical ([CH]=O)	94.6
C-N	CS(=O)(=O)C[N]C=O + [CH2]CC#N	97.1
C-C	[CH2]N(C=O)CS(C)(=O)=O + [CH2]C#N	78.2
C-C	[CH2]CN(C=O)CS(C)(=O)=O + [C]#N	120.5
C-H	[CH2]S(=O)(=O)CN(C=O)CCC#N + hydrogen atom ([H])	105.2
C-H	CS(=O)(=O)[CH]N(C=O)CCC#N + hydrogen atom ([H])	96.8
C-H	CS(=O)(=O)CN([C]=O)CCC#N + hydrogen atom ([H])	96.4
C-H	CS(=O)(=O)CN([CH]CC#N)C=O + hydrogen atom ([H])	96.6
C-H	CS(=O)(=O)CN(C=O)C[CH]C#N + hydrogen atom ([H])	94.7

### CS(=O)(=O)CN(C=O)CCc1ccccc1

bond	radicals formed	bond dissociation enthalpy (kcal/mol)
C-S	methyl radical ([CH3]) + O=CN(CCc1ccccc1)C[S](=O)=O	72.3
C-S	C[S](=O)=O + [CH2]N(C=O)CCc1ccccc1	66.1
C-N	[CH2]S(C)(=O)=O + O=C[N]CCc1ccccc1	98.1
C-N	CS(=O)(=O)C[N]CCc1ccccc1 + formyl radical ([CH]=O)	94.0
C-N	CS(=O)(=O)C[N]C=O + [CH2]Cc1ccccc1	98.7
C-C	[CH2]N(C=O)CS(C)(=O)=O + benzyl radical ([CH2]c1ccccc1)	74.6
C-C	[CH2]CN(C=O)CS(C)(=O)=O + phenyl radical ([c]1ccccc1)	104.5
C-H	[CH2]S(=O)(=O)CN(C=O)CCc1ccccc1 + hydrogen atom ([H])	104.6
C-H	CS(=O)(=O)[CH]N(C=O)CCc1ccccc1 + hydrogen atom ([H])	98.2
C-H	CS(=O)(=O)CN([C]=O)CCc1ccccc1 + hydrogen atom ([H])	96.5
C-H	CS(=O)(=O)CN([CH]Cc1ccccc1)C=O + hydrogen atom ([H])	95.0
C-H	CS(=O)(=O)CN(C=O)C[CH]c1ccccc1 + hydrogen atom ([H])	88.4
C-H	CS(=O)(=O)CN(C=O)CCc1[c]cccc1 + hydrogen atom ([H])	112.6
C-H	CS(=O)(=O)CN(C=O)CCc1c[c]ccc1 + hydrogen atom ([H])	112.5
C-H	CS(=O)(=O)CN(C=O)CCc1cc[c]cc1 + hydrogen atom ([H])	113.0

### CS(=O)(=O)CN(C=O)CO

bond	radicals formed	bond dissociation enthalpy (kcal/mol)
C-S	methyl radical ([CH3]) + O=CN(CO)C[S](=O)=O	73.5
C-S	C[S](=O)=O + [CH2]N(C=O)CO	68.2
C-N	[CH2]S(C)(=O)=O + O=C[N]CO	99.6
C-N	CS(=O)(=O)C[N]CO + formyl radical ([CH]=O)	95.8
C-N	CS(=O)(=O)C[N]C=O + [CH2]O	99.9
C-O	[CH2]N(C=O)CS(C)(=O)=O + hydroxyl radical ([OH])	96.0
C-H	[CH2]S(=O)(=O)CN(C=O)CO + hydrogen atom ([H])	104.7
C-H	CS(=O)(=O)[CH]N(C=O)CO + hydrogen atom ([H])	97.1
C-H	CS(=O)(=O)CN([C]=O)CO + hydrogen atom ([H])	96.4
C-H	CS(=O)(=O)CN([CH]O)C=O + hydrogen atom ([H])	95.5
O-H	CS(=O)(=O)CN(C=O)C[O] + hydrogen atom ([H])	109.2

### CS(=O)CN(C=O)CC1CCC1

bond	radicals formed	bond dissociation enthalpy (kcal/mol)
C-S	methyl radical ([CH3]) + O=CN(C[S]=O)CC1CCC1	56.3
C-S	C[S]=O + [CH2]N(C=O)CC1CCC1	47.9
C-N	[CH2]S(C)=O + O=C[N]CC1CCC1	93.9
C-N	CS(=O)C[N]CC1CCC1 + formyl radical ([CH]=O)	92.7
C-N	CS(=O)C[N]C=O + [CH2]C1CCC1	93.8
C-C	[CH2]N(C=O)CS(C)=O + [CH]1CCC1	85.6
C-H	[CH2]S(=O)CN(C=O)CC1CCC1 + hydrogen atom ([H])	101.4
C-H	CS(=O)[CH]N(C=O)CC1CCC1 + hydrogen atom ([H])	96.3
C-H	CS(=O)CN([C]=O)CC1CCC1 + hydrogen atom ([H])	95.4
C-H	CS(=O)CN([CH]C1CCC1)C=O + hydrogen atom ([H])	94.2
C-H	CS(=O)CN(C=O)C[C]1CCC1 + hydrogen atom ([H])	98.8
C-H	CS(=O)CN(C=O)CC1[CH]CC1 + hydrogen atom ([H])	100.3
C-H	CS(=O)CN(C=O)CC1C[CH]C1 + hydrogen atom ([H])	99.9

### CSCN(C=O)CC1CO1

bond	radicals formed	bond dissociation enthalpy (kcal/mol)
C-S	methyl radical ([CH3]) + O=CN(C[S])CC1CO1	75.0
C-S	C[S] + [CH2]N(C=O)CC1CO1	67.5
C-N	[CH2]SC + O=C[N]CC1CO1	88.0
C-N	CSC[N]CC1CO1 + formyl radical ([CH]=O)	95.1
C-N	CSC[N]C=O + [CH2]C1CO1	91.0
C-C	[CH2]N(C=O)CSC + [CH]1CO1	90.1
C-H	[CH2]SCN(C=O)CC1CO1 + hydrogen atom ([H])	94.4
C-H	CS[CH]N(C=O)CC1CO1 + hydrogen atom ([H])	93.0
C-H	CSCN([C]=O)CC1CO1 + hydrogen atom ([H])	93.9
C-H	CSCN([CH]C1CO1)C=O + hydrogen atom ([H])	95.2
C-H	CSCN(C=O)C[C]1CO1 + hydrogen atom ([H])	102.9
C-H	CSCN(C=O)CC1[CH]O1 + hydrogen atom ([H])	103.9

### CSCN(C=O)CN(C)C

bond	radicals formed	bond dissociation enthalpy (kcal/mol)
C-S	methyl radical ([CH3]) + CN(C)CN(C=O)C[S]	75.2
C-S	C[S] + [CH2]N(C=O)CN(C)C	68.6
C-N	[CH2]SC + CN(C)C[N]C=O	88.1
C-N	CSC[N]CN(C)C + formyl radical ([CH]=O)	96.3
C-N	CSC[N]C=O + [CH2]N(C)C	88.7
C-N	[CH2]N(C=O)CSC + C[N]C	77.1
C-N	C[N]CN(C=O)CSC + methyl radical ([CH3])	80.2
C-H	[CH2]SCN(C=O)CN(C)C + hydrogen atom ([H])	94.4
C-H	CS[CH]N(C=O)CN(C)C + hydrogen atom ([H])	94.6
C-H	CSCN([C]=O)CN(C)C + hydrogen atom ([H])	94.2
C-H	CSCN([CH]N(C)C)C=O + hydrogen atom ([H])	93.7
C-H	[CH2]N(C)CN(C=O)CSC + hydrogen atom ([H])	93.0

### C[Si](C)(C)CN(C=O)CF

bond	radicals formed	bond dissociation enthalpy (kcal/mol)
C-Si	methyl radical ([CH3]) + C[Si](C)CN(C=O)CF	92.9
C-Si	C[Si](C)C + [CH2]N(C=O)CF	84.4
C-N	[CH2][Si](C)(C)C + O=C[N]CF	93.0
C-N	C[Si](C)(C)C[N]CF + formyl radical ([CH]=O)	91.6
C-N	C[Si](C)(C)C[N]C=O + [CH2]F	92.4
C-F	[CH2]N(C=O)C[Si](C)(C)C + fluorine atom ([F])	108.9
C-H	[CH2][Si](C)(C)CN(C=O)CF + hydrogen atom ([H])	101.1
C-H	C[Si](C)(C)[CH]N(C=O)CF + hydrogen atom ([H])	90.4
C-H	C[Si](C)(C)CN([C]=O)CF + hydrogen atom ([H])	94.8
C-H	C[Si](C)(C)CN([CH]F)C=O + hydrogen atom ([H])	100.0

### C[Si](C)(C)CN(C=O)COc1ccccc1

bond	radicals formed	bond dissociation enthalpy (kcal/mol)
C-Si	methyl radical ([CH3]) + C[Si](C)CN(C=O)COc1ccccc1	92.9
C-Si	C[Si](C)C + [CH2]N(C=O)COc1ccccc1	83.5
C-N	[CH2][Si](C)(C)C + O=C[N]COc1ccccc1	91.9
C-N	C[Si](C)(C)C[N]COc1ccccc1 + formyl radical ([CH]=O)	91.6
C-N	C[Si](C)(C)C[N]C=O + [CH2]Oc1ccccc1	87.6
C-O	[CH2]N(C=O)C[Si](C)(C)C + phenoxy radical ([O]c1ccccc1)	62.2
C-O	C[Si](C)(C)CN(C=O)C[O] + phenyl radical ([c]1ccccc1)	102.0
C-H	[CH2][Si](C)(C)CN(C=O)COc1ccccc1 + hydrogen atom ([H])	101.1
C-H	C[Si](C)(C)[CH]N(C=O)COc1ccccc1 + hydrogen atom ([H])	90.3
C-H	C[Si](C)(C)CN([C]=O)COc1ccccc1 + hydrogen atom ([H])	94.7
C-H	C[Si](C)(C)CN([CH]Oc1ccccc1)C=O + hydrogen atom ([H])	94.2
C-H	C[Si](C)(C)CN(C=O)COc1[c]cccc1 + hydrogen atom ([H])	112.1
C-H	C[Si](C)(C)CN(C=O)COc1c[c]ccc1 + hydrogen atom ([H])	112.6
C-H	C[Si](C)(C)CN(C=O)COc1cc[c]cc1 + hydrogen atom ([H])	113.8